## Computed geometry (gas phase, Å, at the energy minimum)

33
C13H16O4
C 1.83 1.23 2.02
C 1.18 -1.46 -1.71
C 0.83 -0.31 -2.43
H -0.33 0.99 3.53
H 0.57 1.17 0.23
C 0.56 1.28 1.31
C 2.81 -3.08 -1.20
H -0.64 1.20 -2.76
O -0.60 1.89 3.32
H 2.79 -2.85 -0.13
H 0.51 -2.89 -0.24
C -1.31 -0.23 -1.30
H -1.92 0.26 1.54
C -0.39 0.30 -2.22
C -0.65 1.97 1.91
H 3.82 -3.32 -1.51
C -2.19 1.67 -0.08
C -0.96 -1.38 -0.61
H 2.74 1.09 1.46
O -2.05 2.80 -0.49
H -3.02 0.95 -1.90
C -1.94 1.34 1.38
C 0.27 -2.00 -0.81
H 1.92 1.73 2.98
H -0.64 3.02 1.64
H 2.17 -3.94 -1.39
C -2.58 0.53 -1.00
O 2.41 -1.97 -1.97
H 1.55 0.10 -3.13
H -1.65 -1.81 0.10
O 0.95 0.09 2.02
H -3.30 -0.12 -0.51
H -2.77 1.75 1.96

Structure: COc1ccc(CC(=O)C[C@@H](O)[C@H]2CO2)cc1

29
C12H12N2O2S
N -0.17 -0.40 2.00
N -2.43 0.10 1.41
C -0.68 -2.15 4.22
H 0.55 -1.44 -4.13
H 2.94 -0.86 -4.42
H -1.05 -2.78 5.03
C 0.98 -0.62 -3.57
H 3.91 1.01 -3.13
H 1.32 0.44 0.85
H -0.99 2.34 -1.49
H 0.44 2.76 -0.57
C -0.63 1.06 0.16
H -0.07 -1.34 4.61
H 2.50 2.29 -1.55
C -0.13 1.92 -0.97
C 0.19 0.10 -2.68
C 2.32 -0.30 -3.73
H -0.85 -0.17 -2.55
O -2.84 -2.59 2.85
C -1.98 0.88 0.42
C 0.25 0.37 1.00
C 0.73 1.15 -1.95
C 2.08 1.47 -2.12
C 2.87 0.75 -3.01
H -0.12 -2.75 3.50
H -2.73 1.36 -0.19
C -1.49 -0.48 2.14
O -2.79 -0.65 4.40
S -2.13 -1.51 3.46

Structure: CS(=O)(=O)c1ncc(Cc2ccccc2)cn1

26
C11H11F3O
H -1.16 1.68 2.72
H -0.55 -3.51 -2.67
C -1.14 -2.65 -2.37
F 2.29 0.35 4.14
H 0.78 1.06 -2.38
C -0.72 1.42 0.63
C 1.00 0.56 3.87
H -1.52 -2.82 -1.36
H -1.42 0.11 -3.25
F 0.33 -0.49 4.38
C 1.38 0.37 0.11
C 0.19 0.96 -0.32
C -0.28 -1.41 -2.36
C -0.45 1.30 1.99
C 1.65 0.25 1.47
O 0.92 -1.46 -2.44
C -1.02 -0.09 -2.25
H -0.65 2.00 -1.98
H 2.08 0.00 -0.62
C -0.14 1.06 -1.79
H -1.89 -0.21 -1.60
H 2.58 -0.20 1.80
C 0.74 0.72 2.41
H -1.64 1.89 0.31
H -2.00 -2.53 -3.02
F 0.61 1.63 4.57

Structure: CC(=O)CCc1ccc(C(F)(F)F)cc1

35
C12H17NO3S2
H -2.11 -0.80 -1.18
O -1.32 3.64 0.40
C 1.65 -1.08 -1.69
C 0.80 -2.20 -1.57
C 1.35 -3.59 -1.65
H 3.63 -1.03 0.01
H 1.71 1.07 -1.67
C -0.48 1.89 2.91
H -2.38 -0.79 2.78
N -0.51 -2.08 -1.39
H 0.59 1.76 3.07
C -2.60 0.26 2.95
H -0.39 0.40 1.34
H -0.73 2.94 2.98
H -2.03 1.59 -1.25
H 1.74 -3.80 -2.65
S -1.41 0.94 4.16
H -2.82 0.54 0.82
O 3.77 -1.69 -0.67
C -1.03 -0.85 -1.31
S -0.49 2.48 0.28
C 1.08 0.18 -1.60
H -2.94 2.03 1.76
H -3.61 0.35 3.36
H 3.36 -1.99 -2.61
C -0.29 0.32 -1.40
C 3.13 -1.24 -1.86
C -0.94 1.65 -1.24
H -0.63 2.37 -2.00
C -2.42 1.07 1.68
O 0.94 2.62 0.29
H 0.56 -4.30 -1.43
H 2.17 -3.72 -0.94
H 3.56 -0.29 -2.19
C -0.93 1.32 1.56

Structure: Cc1ncc(CS(=O)(=O)[C@@H]2CCSC2)cc1CO

41
C13H19F4NO3Si
H 0.35 -2.95 -3.42
C -0.75 1.70 0.00
C -0.68 0.10 -3.80
H -2.08 -0.43 -0.85
H 2.36 0.84 -2.80
H -1.31 0.94 -3.55
H -1.93 2.71 -1.08
O 1.78 0.06 1.81
H 0.64 2.04 4.08
H -1.24 -0.58 -4.44
C 0.74 0.76 1.27
F -0.45 -1.97 0.63
C 0.42 1.15 3.50
H 1.15 2.06 -2.40
O -0.68 -1.02 3.70
H 1.81 -1.96 -3.32
N 0.38 0.89 -0.03
C -1.43 -2.33 -0.22
H 2.54 1.82 -1.34
C 1.82 1.32 -1.98
F -2.53 -2.50 0.54
C -1.63 -1.32 -1.30
C -0.50 0.24 4.31
C -0.08 1.42 2.11
H 1.25 -2.85 -1.91
H 1.74 -0.42 -0.74
C 1.03 0.28 -1.18
Si -0.10 -0.80 -2.28
H 0.17 0.46 -4.38
F 2.80 1.32 3.37
C 1.76 0.44 3.18
H 1.97 -0.45 3.77
H -1.91 2.66 1.58
H -0.06 0.04 5.29
O -1.32 1.98 -1.20
H -0.94 -0.87 2.78
H -2.37 -1.73 -1.99
F -1.10 -3.53 -0.70
H -1.46 0.75 4.47
C -1.08 2.04 1.29
C 0.92 -2.28 -2.77

Structure: C[C@@H](n1c(O)cc2c1O[C@@H](F)[C@@H]2CO)[Si](C)(C)CC(F)(F)F

41
C13H19F4NO3Si
H 0.31 -3.23 -1.36
H 1.69 1.39 -1.04
H -5.33 1.05 2.32
C 1.92 -1.13 -3.27
C 0.80 0.76 -1.12
C 2.79 -1.40 -0.31
F 5.05 -0.99 0.28
O 2.12 1.45 1.32
F -4.00 1.22 0.39
N 0.17 0.81 0.21
H 1.07 -0.98 -3.94
C -3.25 0.09 0.70
H -0.90 -1.99 -1.68
H -3.89 -0.76 0.49
H 0.40 1.43 -3.12
O -4.89 0.78 3.13
C 0.00 -2.21 -1.12
H 2.33 2.05 2.03
H 0.19 1.18 3.50
H 2.35 -2.11 -3.48
H -0.26 -2.19 -0.06
H -2.79 -0.80 2.62
H -0.45 2.36 -1.89
H -3.12 1.16 4.02
C -0.06 1.00 2.47
F 4.63 -1.53 -1.76
Si 1.37 -1.01 -1.50
H 2.89 -2.48 -0.18
C -1.11 0.51 0.56
H -1.02 0.75 -2.33
H -3.44 2.18 2.61
H 2.55 -0.98 0.67
F 4.10 0.42 -1.04
C -2.73 0.20 2.16
H 2.68 -0.39 -3.51
C 0.81 1.11 1.40
C -1.31 0.61 1.89
C -3.53 1.17 3.01
C -0.13 1.36 -2.18
C 4.14 -0.88 -0.70
O -2.16 0.05 -0.19

Structure: C[C@@H](n1c(O)cc2c1O[C@H](F)[C@@H]2CO)[Si](C)(C)CC(F)(F)F